**Calculated bonds broken and formed (gas phase, 298.15 K, bond dissociation enthalpies in kJ/mol, ±2 kJ/mol)**

C=CC(SC=CCC(C)=O)C(N)=O + OO → C=CC(SC=CCC(C)=O)C(=O)O + NO: ΔH -86 kJ/mol
  broken: C-N in C=CC(SC=CCC(C)=O)C(N)=O 426, O-O in OO 210
  formed: C-O in C=CC(SC=CCC(C)=O)C(=O)O 456, N-O in NO 266

CC(C)c1cccc(NCF)c1 + Cl → FCCl + CC(C)c1cccc(N)c1: ΔH 34 kJ/mol
  broken: C-N in CC(C)c1cccc(NCF)c1 337, Cl-H in Cl 431
  formed: C-Cl in FCCl 355, N-H in CC(C)c1cccc(N)c1 379

CCc1ccnc(CC)c1 + Cl → CCc1cc(Cl)nc(CC)c1 + [H][H]: ΔH 54 kJ/mol
  broken: C-H in CCc1ccnc(CC)c1 447, Cl-H in Cl 431
  formed: C-Cl in CCc1cc(Cl)nc(CC)c1 389, H-H in [H][H] 435